# Computed electron affinities of radicals (gas phase, 298.15 K, ±2 kJ/mol)

radical: anion; electron affinity (kJ/mol)
- Cc1ccc(CSC(=O)[CH]C(F)(F)F)cc1: Cc1ccc(CSC(=O)[CH-]C(F)(F)F)cc1; 302.8
- N#C[CH]CC(=O)SCC(=O)O: N#C[CH-]CC(=O)SCC(=O)O; 209.8
- N#CC[CH]C(=O)SCC(=O)O: N#CC[CH-]C(=O)SCC(=O)O; 334.7
- N#CCCC(=O)S[CH]C(=O)O: N#CCCC(=O)S[CH-]C(=O)O; 245.2
- N#CCCC(=O)SCC([O])=O: N#CCCC(=O)SCC(=O)[O-]; 395.8
- N#C[CH]CC(=O)SCC(N)=O: N#C[CH-]CC(=O)SCC(N)=O; 230.6
- N#CC[CH]C(=O)SCC(N)=O: N#CC[CH-]C(=O)SCC(N)=O; 300.1
- N#CCCC(=O)S[CH]C(N)=O: N#CCCC(=O)S[CH-]C(N)=O; 234.8
- N#CCCC(=O)SCC([NH])=O: N#CCCC(=O)SCC([NH-])=O; 348.8